# Proton affinities (calculated, gas phase, 298.15 K, machine-learned potential, ±0.5 kcal/mol)

## CC(=O)CC(O)C(C)=O

ion formed: atom | proton affinity (kcal/mol)
- CC(=O)C(O)CC(C)=[OH+]: O | 207.6

## CC(=O)CC(O)C(C)C

- CC(=[OH+])CC(O)C(C)C: O | 210.4

## CC(=O)CC(O)C(N)=O

- CC(=O)CC(O)C(N)=[OH+]: O | 217.9

## CC(=O)CC(O)C1CCC1

- CC(=[OH+])CC(O)C1CCC1: O | 210.3

## CC(=O)CC(O)C=O

- CC(=[OH+])CC(O)C=O: O | 202.0

## CC(=O)CC(O)CC(=O)CCc1ccccc1

- CC(=O)CC([OH2+])CC(=O)CCc1ccccc1: O | 217.8
- CC(=O)CC(O)CC(=[OH+])CCc1ccccc1: O | 216.5
- CC(=[OH+])CC(O)CC(=O)CCc1ccccc1: O | 215.7

## CC(=O)CC(O)F

- CC(=[OH+])CC(O)F: O | 199.9

## CC(=O)CC(O)NC(C)=O

- CC(=O)CC(O)NC(C)=[OH+]: O | 216.5

## CC(=O)CC(O)O

- CC(=[OH+])CC(O)O: O | 204.7

## CC(=O)CC(O)OC(C)=O

- CC(=O)CC(O)OC(C)=[OH+]: O | 207.1
- CC(=O)OC(O)CC(C)=[OH+]: O | 206.1

## CC(=O)CC(O)S

- CC(=[OH+])CC(O)S: O | 204.2
- CC(=O)CC(O)[SH2+]: S | 194.2

## CC(=O)CC(O)S(C)=O

- CC(=O)CC(O)S(C)=[OH+]: O | 214.9